# Bond lengths and angles (calculated, gas phase, atoms numbered as in the SMILES, hydrogens last)

## CC(=O)OC[P@@H]Br

{"bond": "C1-C2", "length_angstrom": 1.495}
{"bond": "C2=O3", "length_angstrom": 1.210}
{"bond": "C2-O4", "length_angstrom": 1.338}
{"bond": "O4-C5", "length_angstrom": 1.441}
{"bond": "C5-P6", "length_angstrom": 1.865}
{"bond": "P6-Br7", "length_angstrom": 2.249}
{"bond": "C1-H8", "length_angstrom": 1.085}
{"bond": "C1-H9", "length_angstrom": 1.084}
{"bond": "C1-H10", "length_angstrom": 1.089}
{"bond": "C5-H11", "length_angstrom": 1.085}
{"bond": "C5-H12", "length_angstrom": 1.088}
{"bond": "P6-H13", "length_angstrom": 1.404}

{"angle": "C1-C2-O3", "value_degrees": 125.4}
{"angle": "C1-C2-O4", "value_degrees": 112.5}
{"angle": "O3-C2-O4", "value_degrees": 122.1}
{"angle": "C2-O4-C5", "value_degrees": 114.3}
{"angle": "O4-C5-P6", "value_degrees": 112.0}
{"angle": "C5-P6-Br7", "value_degrees": 95.7}

## CC(=O)OC[P@@H]C(N)=O

{"bond": "C1-C2", "length_angstrom": 1.498}
{"bond": "C2=O3", "length_angstrom": 1.205}
{"bond": "C2-O4", "length_angstrom": 1.347}
{"bond": "O4-C5", "length_angstrom": 1.432}
{"bond": "C5-P6", "length_angstrom": 1.843}
{"bond": "P6-C7", "length_angstrom": 1.862}
{"bond": "C7-N8", "length_angstrom": 1.357}
{"bond": "C7=O9", "length_angstrom": 1.215}
{"bond": "C1-H10", "length_angstrom": 1.084}
{"bond": "C1-H11", "length_angstrom": 1.088}
{"bond": "C1-H12", "length_angstrom": 1.088}
{"bond": "C5-H13", "length_angstrom": 1.088}
{"bond": "C5-H14", "length_angstrom": 1.087}
{"bond": "P6-H15", "length_angstrom": 1.410}
{"bond": "N8-H16", "length_angstrom": 1.005}
{"bond": "N8-H17", "length_angstrom": 1.001}

{"angle": "C1-C2-O3", "value_degrees": 125.8}
{"angle": "C1-C2-O4", "value_degrees": 110.7}
{"angle": "O3-C2-O4", "value_degrees": 123.4}
{"angle": "C2-O4-C5", "value_degrees": 115.4}
{"angle": "O4-C5-P6", "value_degrees": 115.3}
{"angle": "C5-P6-C7", "value_degrees": 96.1}
{"angle": "P6-C7-N8", "value_degrees": 116.7}
{"angle": "P6-C7-O9", "value_degrees": 120.2}
{"angle": "N8-C7-O9", "value_degrees": 123.1}

## CC(=O)OC[P@@H]Cc1ccccc1

{"bond": "C1-C2", "length_angstrom": 1.499}
{"bond": "C2=O3", "length_angstrom": 1.203}
{"bond": "C2-O4", "length_angstrom": 1.349}
{"bond": "O4-C5", "length_angstrom": 1.439}
{"bond": "C5-P6", "length_angstrom": 1.846}
{"bond": "P6-C7", "length_angstrom": 1.858}
{"bond": "C7-C8", "length_angstrom": 1.502}
{"bond": "C8:C9", "length_angstrom": 1.396}
{"bond": "C9:C10", "length_angstrom": 1.389}
{"bond": "C10:C11", "length_angstrom": 1.391}
{"bond": "C11:C12", "length_angstrom": 1.390}
{"bond": "C12:C13", "length_angstrom": 1.392}
{"bond": "C13:C8", "length_angstrom": 1.395}
{"bond": "C1-H14", "length_angstrom": 1.084}
{"bond": "C1-H15", "length_angstrom": 1.088}
{"bond": "C1-H16", "length_angstrom": 1.088}
{"bond": "C5-H17", "length_angstrom": 1.088}
{"bond": "C5-H18", "length_angstrom": 1.088}
{"bond": "P6-H19", "length_angstrom": 1.412}
{"bond": "C7-H20", "length_angstrom": 1.091}
{"bond": "C7-H21", "length_angstrom": 1.089}
{"bond": "C9-H22", "length_angstrom": 1.083}
{"bond": "C10-H23", "length_angstrom": 1.081}
{"bond": "C11-H24", "length_angstrom": 1.081}
{"bond": "C12-H25", "length_angstrom": 1.081}
{"bond": "C13-H26", "length_angstrom": 1.083}

{"angle": "C1-C2-O3", "value_degrees": 125.6}
{"angle": "C1-C2-O4", "value_degrees": 110.8}
{"angle": "O3-C2-O4", "value_degrees": 123.6}
{"angle": "C2-O4-C5", "value_degrees": 115.6}
{"angle": "O4-C5-P6", "value_degrees": 115.1}
{"angle": "C5-P6-C7", "value_degrees": 99.2}
{"angle": "P6-C7-C8", "value_degrees": 110.3}
{"angle": "C7-C8-C9", "value_degrees": 120.6}
{"angle": "C7-C8-C13", "value_degrees": 120.7}
{"angle": "C9-C8-C13", "value_degrees": 118.7}
{"angle": "C8-C9-C10", "value_degrees": 120.7}
{"angle": "C9-C10-C11", "value_degrees": 120.1}
{"angle": "C10-C11-C12", "value_degrees": 119.6}
{"angle": "C11-C12-C13", "value_degrees": 120.2}

## CC(=O)OC[P@@H]F

{"bond": "C1-C2", "length_angstrom": 1.498}
{"bond": "C2=O3", "length_angstrom": 1.204}
{"bond": "C2-O4", "length_angstrom": 1.350}
{"bond": "O4-C5", "length_angstrom": 1.431}
{"bond": "C5-P6", "length_angstrom": 1.835}
{"bond": "P6-F7", "length_angstrom": 1.602}
{"bond": "C1-H8", "length_angstrom": 1.088}
{"bond": "C1-H9", "length_angstrom": 1.088}
{"bond": "C1-H10", "length_angstrom": 1.084}
{"bond": "C5-H11", "length_angstrom": 1.091}
{"bond": "C5-H12", "length_angstrom": 1.088}
{"bond": "P6-H13", "length_angstrom": 1.411}

{"angle": "C1-C2-O3", "value_degrees": 126.0}
{"angle": "C1-C2-O4", "value_degrees": 110.8}
{"angle": "O3-C2-O4", "value_degrees": 123.3}
{"angle": "C2-O4-C5", "value_degrees": 115.2}
{"angle": "O4-C5-P6", "value_degrees": 115.6}
{"angle": "C5-P6-F7", "value_degrees": 99.4}

## CC(=O)OC[P@@H]OC(F)(F)F

{"bond": "C1-C2", "length_angstrom": 1.494}
{"bond": "C2=O3", "length_angstrom": 1.212}
{"bond": "C2-O4", "length_angstrom": 1.336}
{"bond": "O4-C5", "length_angstrom": 1.442}
{"bond": "C5-P6", "length_angstrom": 1.861}
{"bond": "P6-O7", "length_angstrom": 1.701}
{"bond": "O7-C8", "length_angstrom": 1.334}
{"bond": "C8-F9", "length_angstrom": 1.336}
{"bond": "C8-F10", "length_angstrom": 1.344}
{"bond": "C8-F11", "length_angstrom": 1.323}
{"bond": "C1-H12", "length_angstrom": 1.089}
{"bond": "C1-H13", "length_angstrom": 1.086}
{"bond": "C1-H14", "length_angstrom": 1.084}
{"bond": "C5-H15", "length_angstrom": 1.087}
{"bond": "C5-H16", "length_angstrom": 1.085}
{"bond": "P6-H17", "length_angstrom": 1.405}

{"angle": "C1-C2-O3", "value_degrees": 125.5}
{"angle": "C1-C2-O4", "value_degrees": 112.8}
{"angle": "O3-C2-O4", "value_degrees": 121.7}
{"angle": "C2-O4-C5", "value_degrees": 113.2}
{"angle": "O4-C5-P6", "value_degrees": 110.8}
{"angle": "C5-P6-O7", "value_degrees": 98.3}
{"angle": "P6-O7-C8", "value_degrees": 123.3}
{"angle": "O7-C8-F9", "value_degrees": 112.5}
{"angle": "O7-C8-F10", "value_degrees": 112.5}
{"angle": "O7-C8-F11", "value_degrees": 109.4}
{"angle": "F9-C8-F10", "value_degrees": 106.5}
{"angle": "F9-C8-F11", "value_degrees": 108.0}
{"angle": "F10-C8-F11", "value_degrees": 107.7}